Conformers (computed, gas phase, atoms numbered as in the SMILES, hydrogens last, ±0.004 eV)

**O=C(COC(F)(F)F)Cc1cccs1**

conformer: shape | relative energy (eV)
1: O1-C2-C3-O4 151°; C2-C3-O4-C5 167°; C3-O4-C5-F6 59°; O1-C2-C9-C10 114°; C2-C9-C10-C11 108° | 0.000
2: O1-C2-C3-O4 154°; C2-C3-O4-C5 -87°; C3-O4-C5-F6 175°; O1-C2-C9-C10 113°; C2-C9-C10-C11 104° | 0.011
3: O1-C2-C3-O4 154°; C2-C3-O4-C5 -87°; C3-O4-C5-F6 55°; O1-C2-C9-C10 108°; C2-C9-C10-C11 -69° | 0.027
4: O1-C2-C3-O4 6°; C2-C3-O4-C5 -179°; C3-O4-C5-F6 -61°; O1-C2-C9-C10 142°; C2-C9-C10-C11 103° | 0.075
5: O1-C2-C3-O4 2°; C2-C3-O4-C5 95°; C3-O4-C5-F6 -173°; O1-C2-C9-C10 -113°; C2-C9-C10-C11 60° | 0.079

**C=CC/N=C(/Cc1cccs1)OC**

1: C1-C2-C3-N4 -1°; C2-C3-N4-C5 173°; N4-C5-C6-C7 102°; C5-C6-C7-C8 -31°; N4-C5-O12-C13 176° | 0.000
2: C1-C2-C3-N4 0°; C2-C3-N4-C5 179°; N4-C5-C6-C7 103°; C5-C6-C7-C8 140°; N4-C5-O12-C13 177° | 0.009
3: C1-C2-C3-N4 -131°; C2-C3-N4-C5 170°; N4-C5-C6-C7 103°; C5-C6-C7-C8 -34°; N4-C5-O12-C13 177° | 0.017
4: C1-C2-C3-N4 132°; C2-C3-N4-C5 -176°; N4-C5-C6-C7 104°; C5-C6-C7-C8 -30°; N4-C5-O12-C13 173° | 0.020
5: C1-C2-C3-N4 -3°; C2-C3-N4-C5 91°; N4-C5-C6-C7 -105°; C5-C6-C7-C8 30°; N4-C5-O12-C13 -173° | 0.023